Calculated effects of one substituent (gas phase, 298.15 K, from a machine-learned potential, ±3 kJ/mol)

Bond dissociation enthalpy

{"substituent": "tert-butyl", "molecule": "CC(=O)Oc1cccc(C(=O)NCC(C)(C)C)c1", "product": "CC(=O)Oc1cccc(C(=O)[N]CC(C)(C)C)c1 + [H]", "bond_dissociation_enthalpy_kj_per_mol": 444.5}
{"substituent": "methylthio", "molecule": "CSCNC(=O)c1cccc(OC(C)=O)c1", "product": "CSC[N]C(=O)c1cccc(OC(C)=O)c1 + [H]", "bond_dissociation_enthalpy_kj_per_mol": 444.6}
{"substituent": "isopropyl", "molecule": "CC(=O)Oc1cccc(C(=O)NCC(C)C)c1", "product": "CC(=O)Oc1cccc(C(=O)[N]CC(C)C)c1 + [H]", "bond_dissociation_enthalpy_kj_per_mol": 444.7}
{"substituent": "ethyl", "molecule": "CCCNC(=O)c1cccc(OC(C)=O)c1", "product": "CCC[N]C(=O)c1cccc(OC(C)=O)c1 + [H]", "bond_dissociation_enthalpy_kj_per_mol": 446.4}
{"substituent": "cyclopropyl", "molecule": "CC(=O)Oc1cccc(C(=O)NCC2CC2)c1", "product": "CC(=O)Oc1cccc(C(=O)[N]CC2CC2)c1 + [H]", "bond_dissociation_enthalpy_kj_per_mol": 446.5}
{"substituent": "ethynyl", "molecule": "C#CCNC(=O)c1cccc(OC(C)=O)c1", "product": "C#CC[N]C(=O)c1cccc(OC(C)=O)c1 + [H]", "bond_dissociation_enthalpy_kj_per_mol": 449.8}
{"substituent": "carbamoyl", "molecule": "CC(=O)Oc1cccc(C(=O)NCC(N)=O)c1", "product": "CC(=O)Oc1cccc(C(=O)[N]CC(N)=O)c1 + [H]", "bond_dissociation_enthalpy_kj_per_mol": 449.8}
{"substituent": "cyano", "molecule": "CC(=O)Oc1cccc(C(=O)NCC#N)c1", "product": "CC(=O)Oc1cccc(C(=O)[N]CC#N)c1 + [H]", "bond_dissociation_enthalpy_kj_per_mol": 450.0}
{"substituent": "hydroxy", "molecule": "CC(=O)Oc1cccc(C(=O)NCO)c1", "product": "CC(=O)Oc1cccc(C(=O)[N]CO)c1 + [H]", "bond_dissociation_enthalpy_kj_per_mol": 451.9}
{"substituent": "acetyl", "molecule": "CC(=O)CNC(=O)c1cccc(OC(C)=O)c1", "product": "CC(=O)C[N]C(=O)c1cccc(OC(C)=O)c1 + [H]", "bond_dissociation_enthalpy_kj_per_mol": 453.6}
{"substituent": "formyl", "molecule": "CC(=O)Oc1cccc(C(=O)NCC=O)c1", "product": "CC(=O)Oc1cccc(C(=O)[N]CC=O)c1 + [H]", "bond_dissociation_enthalpy_kj_per_mol": 455.5}
{"substituent": "methoxycarbonyl", "molecule": "COC(=O)CNC(=O)c1cccc(OC(C)=O)c1", "product": "COC(=O)C[N]C(=O)c1cccc(OC(C)=O)c1 + [H]", "bond_dissociation_enthalpy_kj_per_mol": 456.9}

{"substituent": "dimethylamino", "molecule": "CN(C)C(C)(C)Cc1ccccc1", "product": "[CH2]C(C)(Cc1ccccc1)N(C)C + [H]", "bond_dissociation_enthalpy_kj_per_mol": 425.1}
{"substituent": "isopropyl", "molecule": "CC(C)C(C)(C)Cc1ccccc1", "product": "[CH2]C(C)(Cc1ccccc1)C(C)C + [H]", "bond_dissociation_enthalpy_kj_per_mol": 425.2}
{"substituent": "acetyl", "molecule": "CC(=O)C(C)(C)Cc1ccccc1", "product": "[CH2]C(C)(Cc1ccccc1)C(C)=O + [H]", "bond_dissociation_enthalpy_kj_per_mol": 425.6}
{"substituent": "H", "molecule": "CC(C)Cc1ccccc1", "product": "[CH2]C(C)Cc1ccccc1 + [H]", "bond_dissociation_enthalpy_kj_per_mol": 425.9}
{"substituent": "methoxy", "molecule": "COC(C)(C)Cc1ccccc1", "product": "[CH2]C(C)(Cc1ccccc1)OC + [H]", "bond_dissociation_enthalpy_kj_per_mol": 426.8}
{"substituent": "methyl", "molecule": "CC(C)(C)Cc1ccccc1", "product": "[CH2]C(C)(C)Cc1ccccc1 + [H]", "bond_dissociation_enthalpy_kj_per_mol": 427.8}
{"substituent": "benzyl", "molecule": "CC(C)(Cc1ccccc1)Cc1ccccc1", "product": "[CH2]C(C)(Cc1ccccc1)Cc1ccccc1 + [H]", "bond_dissociation_enthalpy_kj_per_mol": 428.3}
{"substituent": "phenyl", "molecule": "CC(C)(Cc1ccccc1)c1ccccc1", "product": "[CH2]C(C)(Cc1ccccc1)c1ccccc1 + [H]", "bond_dissociation_enthalpy_kj_per_mol": 428.6}
{"substituent": "hydroxy", "molecule": "CC(C)(O)Cc1ccccc1", "product": "[CH2]C(C)(O)Cc1ccccc1 + [H]", "bond_dissociation_enthalpy_kj_per_mol": 430.3}
{"substituent": "nitro", "molecule": "CC(C)(Cc1ccccc1)[N+](=O)[O-]", "product": "[CH2]C(C)(Cc1ccccc1)[N+](=O)[O-] + [H]", "bond_dissociation_enthalpy_kj_per_mol": 430.9}
{"substituent": "trifluoromethyl", "molecule": "CC(C)(Cc1ccccc1)C(F)(F)F", "product": "[CH2]C(C)(Cc1ccccc1)C(F)(F)F + [H]", "bond_dissociation_enthalpy_kj_per_mol": 431.0}
{"substituent": "cyano", "molecule": "CC(C)(C#N)Cc1ccccc1", "product": "[CH2]C(C)(C#N)Cc1ccccc1 + [H]", "bond_dissociation_enthalpy_kj_per_mol": 433.4}

Imine formation with methylamine with CN

{"substituent": "trifluoromethoxy", "molecule": "O=C(COC(F)(F)F)c1ccccc1", "product": "CN=C(COC(F)(F)F)c1ccccc1 + O", "reaction_enthalpy_kj_per_mol": -6.7}
{"substituent": "phenoxy", "molecule": "O=C(COc1ccccc1)c1ccccc1", "product": "CN=C(COc1ccccc1)c1ccccc1 + O", "reaction_enthalpy_kj_per_mol": -5.4}
{"substituent": "2-thienyl", "molecule": "O=C(Cc1cccs1)c1ccccc1", "product": "CN=C(Cc1cccs1)c1ccccc1 + O", "reaction_enthalpy_kj_per_mol": -3.3}
{"substituent": "methylsulfonyl", "molecule": "CS(=O)(=O)CC(=O)c1ccccc1", "product": "CN=C(CS(C)(=O)=O)c1ccccc1 + O", "reaction_enthalpy_kj_per_mol": -3.3}
{"substituent": "methoxycarbonyl", "molecule": "COC(=O)CC(=O)c1ccccc1", "product": "CN=C(CC(=O)OC)c1ccccc1 + O", "reaction_enthalpy_kj_per_mol": -2.5}
{"substituent": "4-aminophenyl", "molecule": "Nc1ccc(CC(=O)c2ccccc2)cc1", "product": "CN=C(Cc1ccc(N)cc1)c1ccccc1 + O", "reaction_enthalpy_kj_per_mol": -1.0}
{"substituent": "fluoro", "molecule": "O=C(CF)c1ccccc1", "product": "CN=C(CF)c1ccccc1 + O", "reaction_enthalpy_kj_per_mol": 0.6}
{"substituent": "tert-butyl", "molecule": "CC(C)(C)CC(=O)c1ccccc1", "product": "CN=C(CC(C)(C)C)c1ccccc1 + O", "reaction_enthalpy_kj_per_mol": 2.8}
{"substituent": "amino", "molecule": "NCC(=O)c1ccccc1", "product": "CN=C(CN)c1ccccc1 + O", "reaction_enthalpy_kj_per_mol": 3.3}
{"substituent": "ethyl", "molecule": "CCCC(=O)c1ccccc1", "product": "CCCC(=NC)c1ccccc1 + O", "reaction_enthalpy_kj_per_mol": 3.5}
{"substituent": "propargyl", "molecule": "C#CCCC(=O)c1ccccc1", "product": "C#CCCC(=NC)c1ccccc1 + O", "reaction_enthalpy_kj_per_mol": 5.9}
{"substituent": "aminomethyl", "molecule": "NCCC(=O)c1ccccc1", "product": "CN=C(CCN)c1ccccc1 + O", "reaction_enthalpy_kj_per_mol": 7.1}